# Tautomers, computed (isolated molecules, 298.15 K, ±1.4 to 3 kJ/mol)

| tautomer A | tautomer B | ΔH (A to B) (kJ/mol) | ΔG (A to B) (kJ/mol) | B at equilibrium (%) |
| --- | --- | --- | --- | --- |
| N=C1CCCC1O | NC1CCCC1=O | -26.3 | -27.2 | >99 |
| NC1=C(O)CCC1 | NC1CCCC1=O | -34.2 | -33.3 | >99 |
| NC1=CCCC1O | NC1CCCC1=O | -35.9 | -36.0 | >99 |
| NC1CCC=C1O | NC1CCCC1=O | -37.8 | -39.2 | >99 |
| NCC1CCC(=C(O)O)C1=O | NCC1CCC(C(=O)O)C1=O | -28.1 | -29.4 | >99 |
| NCC1=C(O)C(=C(O)O)CC1 | NCC1CCC(C(=O)O)C1=O | -99.2 | -97.1 | >99 |
| NCC1CCC(C(=O)O)=C1O | NCC1CCC(C(=O)O)C1=O | 0.4 | 0.4 | 46 |
| NCC1=C(O)C(C(=O)O)CC1 | NCC1CCC(C(=O)O)C1=O | -29.3 | -29.4 | >99 |
| NCC1CCC(C(F)F)=C1O | NCC1CCC(C(F)F)C1=O | -25.6 | -26.6 | >99 |
| NCC1=C(O)C(C(F)F)CC1 | NCC1CCC(C(F)F)C1=O | -25.0 | -25.4 | >99 |
| NCC1CCC(c2ccc(C(F)(F)F)cc2)=C1O | NCC1CCC(c2ccc(C(F)(F)F)cc2)C1=O | -5.5 | -7.6 | 96 |
| NCC1=C(O)C(c2ccc(C(F)(F)F)cc2)CC1 | NCC1CCC(c2ccc(C(F)(F)F)cc2)C1=O | -26.0 | -26.1 | >99 |